## Electron affinities of radicals (calculated, isolated molecules, 298.15 K, ±2 kJ/mol)

{"radical": "O=C[CH]C(O)c1cccs1", "anion": "O=C[CH-]C(O)c1cccs1", "electron_affinity_kj_per_mol": 242.7}
{"radical": "[O]C(CC=O)c1cccs1", "anion": "O=CCC([O-])c1cccs1", "electron_affinity_kj_per_mol": 273.7}
{"radical": "O=C[CH]C(O)c1ccncc1", "anion": "O=C[CH-]C(O)c1ccncc1", "electron_affinity_kj_per_mol": 256.6}
{"radical": "[O]C(CC=O)c1ccncc1", "anion": "O=CCC([O-])c1ccncc1", "electron_affinity_kj_per_mol": 285.8}